**Isomers (calculated, gas phase, 298.15 K, ±2 kJ/mol)**

C6H8F2N2O

{"isomer": "COc1[nH]c(N)cc1C(F)F", "enthalpy_above_the_lowest_of_these_kj_per_mol": 42}
{"isomer": "OCCc1cc(C(F)F)[nH]n1", "enthalpy_above_the_lowest_of_these_kj_per_mol": 25}
{"isomer": "FC(F)CCOc1c[nH]cn1", "enthalpy_above_the_lowest_of_these_kj_per_mol": 0}
{"isomer": "COCc1cc(C(F)F)n[nH]1", "enthalpy_above_the_lowest_of_these_kj_per_mol": 69}
{"isomer": "Cc1[nH]ncc1[C@@H](O)C(F)F", "enthalpy_above_the_lowest_of_these_kj_per_mol": 10}

C5H11BO4S

{"isomer": "OCCCOC(=S)CB(O)O", "enthalpy_above_the_lowest_of_these_kj_per_mol": 46}
{"isomer": "CSCC(=O)C[C@@H](O)B(O)O", "enthalpy_above_the_lowest_of_these_kj_per_mol": 27}
{"isomer": "COCCSC(=O)CB(O)O", "enthalpy_above_the_lowest_of_these_kj_per_mol": 33}
{"isomer": "C[S@@](=O)C[C@H](CC=O)B(O)O", "enthalpy_above_the_lowest_of_these_kj_per_mol": 95}
{"isomer": "OCCCC(=S)OCB(O)O", "enthalpy_above_the_lowest_of_these_kj_per_mol": 63}
{"isomer": "O=C(CCCO)SCB(O)O", "enthalpy_above_the_lowest_of_these_kj_per_mol": 8}
{"isomer": "COCCC(=O)SCB(O)O", "enthalpy_above_the_lowest_of_these_kj_per_mol": 49}
{"isomer": "O=C(CB(O)O)SCCCO", "enthalpy_above_the_lowest_of_these_kj_per_mol": 0}

C13H14O5

{"isomer": "COC(=O)[C@@H]1COC(=O)[C@@H]1c1ccc(OC)cc1", "enthalpy_above_the_lowest_of_these_kj_per_mol": 2}
{"isomer": "COC(=O)[C@@H]1COC(=O)[C@H]1c1ccc(OC)cc1", "enthalpy_above_the_lowest_of_these_kj_per_mol": 0}